Reaction thermochemistry (computed, gas phase, 298.15 K, from a machine-learned potential, ±0.8 kcal/mol):

{"reaction": "CC(=O)C1CCC(C#N)C(C)C1 + CO ⇌ COC(C)(O)C1CCC(C#N)C(C)C1", "type": "addition of methanol to the carbonyl group", "reaction_enthalpy_kcal_per_mol": -9.0, "gibbs_energy_of_reaction_kcal_per_mol": 5.3, "log10_k": -3.9}
{"reaction": "CC(=O)C1CCC(C#N)CC1C(N)=O + [H][H] ⇌ CC(O)C1CCC(C#N)CC1C(N)=O", "type": "hydrogenation of the C=O bond", "reaction_enthalpy_kcal_per_mol": -12.3, "gibbs_energy_of_reaction_kcal_per_mol": -2.9, "log10_k": 2.1}